# Calculated bonds broken and formed (isolated molecules, 298.15 K, bond dissociation enthalpies in kJ/mol, ±3 kJ/mol)

COc1ccc(CC(O)C(O)OC(F)(F)F)cc1 + OO (hydrogen peroxide) -> COc1ccc(CC(O)O)cc1 + OC(O)OC(F)(F)F: ΔH -267.2 kJ/mol
  broken: C-C in COc1ccc(CC(O)C(O)OC(F)(F)F)cc1 377.1, O-O in OO (hydrogen peroxide) 209.5
  formed: C-O in COc1ccc(CC(O)O)cc1 419.2, C-O in OC(O)OC(F)(F)F 434.6

COc1ccc(CC(O)C(O)[N+](=O)[O-])cc1 + CCl (chloromethane) -> C[N+](=O)[O-] (nitromethane) + COc1ccc(CC(O)C(O)Cl)cc1: ΔH -5.1 kJ/mol
  broken: N-C in COc1ccc(CC(O)C(O)[N+](=O)[O-])cc1 253.9, C-Cl in CCl (chloromethane) 349.7
  formed: N-C in C[N+](=O)[O-] (nitromethane) 253.2, C-Cl in COc1ccc(CC(O)C(O)Cl)cc1 355.5